## Conformers (calculated, gas phase, atoms numbered as in the SMILES, hydrogens last, ±0.1 kcal/mol)

### CS[C@@H]1CC[C@]2(NO)CCO[C@]12C(N)=O

conformer: shape, energy above the lowest (kcal/mol)
1: C1-S2-C3-C4 -137°; C5-C6-N7-O8 48°; C6-N7-O8-H25 93°; O11-C12-C13-N14 8°; C12-C13-N14-H30 -11°; hydrogen bond O8-H···O15 1.88 Å, 0.00
2: C1-S2-C3-C4 44°; C5-C6-N7-O8 46°; C6-N7-O8-H25 92°; O11-C12-C13-N14 8°; C12-C13-N14-H30 -173°; hydrogen bond O8-H···O15 1.85 Å, 0.32
3: C1-S2-C3-C4 -147°; C5-C6-N7-O8 60°; C6-N7-O8-H25 72°; O11-C12-C13-N14 -3°; C12-C13-N14-H30 -6°; hydrogen bond O8-H···O15 1.82 Å, 0.58
4: C1-S2-C3-C4 -90°; C5-C6-N7-O8 59°; C6-N7-O8-H25 71°; O11-C12-C13-N14 2°; C12-C13-N14-H30 -172°; hydrogen bond O8-H···O15 1.81 Å, 0.78
5: C1-S2-C3-C4 -71°; C5-C6-N7-O8 173°; C6-N7-O8-H25 131°; O11-C12-C13-N14 -6°; C12-C13-N14-H30 174°; hydrogen bond N7-H···O15 2.22 Å, 1.35

### CS[C@@H]1CC[C@@]2(O)CS[C@H](C#N)C[C@]12C

1: C1-S2-C3-C4 -148°; C5-C6-O7-H24 171°; C5 on C6 equatorial; O7 on C6 axial; C11 on C10 equatorial; C15 on C14 axial; C3 on C14 equatorial, 0.00
2: C1-S2-C3-C4 -77°; C5-C6-O7-H24 168°; C5 on C6 equatorial; O7 on C6 axial; C11 on C10 equatorial; C15 on C14 axial; C3 on C14 equatorial, 0.37
3: C1-S2-C3-C4 53°; C5-C6-O7-H24 165°; C5 on C6 equatorial; O7 on C6 axial; C11 on C10 equatorial; C15 on C14 axial; C3 on C14 equatorial, 0.45
4: C1-S2-C3-C4 -66°; C5-C6-O7-H24 -62°; C5 on C6 equatorial; O7 on C6 axial; C11 on C10 equatorial; C15 on C14 axial; C3 on C14 equatorial, 1.03

### CS[C@@H]1CC[C@]2(O)CS[C@@H](C#N)C[C@]12C

1: C1-S2-C3-C4 -67°; C5-C6-O7-H24 -164°; C5 on C6 equatorial; O7 on C6 axial; C11 on C10 equatorial; C15 on C14 equatorial; C3 on C14 axial, 0.00
2: C1-S2-C3-C4 -76°; C5-C6-O7-H24 -174°, 1.42
3: C1-S2-C3-C4 -165°; C5-C6-O7-H24 -171°, 1.88
4: C1-S2-C3-C4 36°; C5-C6-O7-H24 -175°, 2.71

### CS[C@@H]1CC[C@@]2(S(=O)(=O)Nc3ccccc3)SCC[C@@H]12

1: C1-S2-C3-C4 56°; C5-C6-S7-O8 -171°; C6-S7-N10-C11 -60°; S7-N10-C11-C12 119°, 0.00
2: C1-S2-C3-C4 -69°; C5-C6-S7-O8 -169°; C6-S7-N10-C11 -62°; S7-N10-C11-C12 115°, 0.38
3: C1-S2-C3-C4 56°; C5-C6-S7-O8 -178°; C6-S7-N10-C11 115°; S7-N10-C11-C12 139°, 2.88
4: C1-S2-C3-C4 -72°; C5-C6-S7-O8 179°; C6-S7-N10-C11 66°; S7-N10-C11-C12 58°, 3.11
5: C1-S2-C3-C4 56°; C5-C6-S7-O8 -171°; C6-S7-N10-C11 114°; S7-N10-C11-C12 -39°, 3.22